**Conformers of FCCCCCC(F)(F)F (computed, isolated molecules, atoms numbered as in the SMILES, hydrogens last, ±0.4 kJ/mol)**

conformer: shape, ΔE (kJ/mol)
1: F1-C2-C3-C4 -62°; C2-C3-C4-C5 -180°; C3-C4-C5-C6 -179°; C4-C5-C6-C7 -180°; C5-C6-C7-F8 180°, 0.0
2: F1-C2-C3-C4 -58°; C2-C3-C4-C5 -65°; C3-C4-C5-C6 -177°; C4-C5-C6-C7 179°; C5-C6-C7-F8 60°, 1.9
3: F1-C2-C3-C4 63°; C2-C3-C4-C5 176°; C3-C4-C5-C6 66°; C4-C5-C6-C7 176°; C5-C6-C7-F8 -60°, 2.7
4: F1-C2-C3-C4 57°; C2-C3-C4-C5 59°; C3-C4-C5-C6 61°; C4-C5-C6-C7 175°; C5-C6-C7-F8 -61°, 4.4
5: F1-C2-C3-C4 71°; C2-C3-C4-C5 -67°; C3-C4-C5-C6 -174°; C4-C5-C6-C7 -180°; C5-C6-C7-F8 -180°, 4.9